Reaction enthalpies from bond strengths (computed, gas phase, 298.15 K, bond dissociation enthalpies in kcal/mol, ±0.6 kcal/mol)

NC(NC(=O)c1ccccc1)C(=O)O + Cl → O=C(NC(Cl)C(=O)O)c1ccccc1 + N; broken C-N in NC(NC(=O)c1ccccc1)C(=O)O 74.4, Cl-H in Cl 103.0; formed C-Cl in O=C(NC(Cl)C(=O)O)c1ccccc1 64.7, N-H in N 107.2; ΔH 177.4 - 171.9 = 5.5 kcal/mol

NC(O)NC(=O)c1ccccc1 + C → CN + O=C(NCO)c1ccccc1; broken N-C in NC(O)NC(=O)c1ccccc1 87.8, C-H in C 104.7; formed N-C in CN 84.2, C-H in O=C(NCO)c1ccccc1 92.7; ΔH 192.5 - 176.9 = 15.6 kcal/mol

NC(S)NC(=O)c1ccccc1 + Cl → NC(Cl)NC(=O)c1ccccc1 + S; broken C-S in NC(S)NC(=O)c1ccccc1 68.2, Cl-H in Cl 103.0; formed C-Cl in NC(Cl)NC(=O)c1ccccc1 79.5, S-H in S 90.9; ΔH 171.2 - 170.4 = 0.8 kcal/mol

NCC(Br)NC(=O)c1ccccc1 + OO → O=C(NC(O)Br)c1ccccc1 + NCO; broken C-C in NCC(Br)NC(=O)c1ccccc1 83.4, O-O in OO 50.1; formed C-O in O=C(NC(O)Br)c1ccccc1 96.1, C-O in NCO 92.4; ΔH 133.5 - 188.5 = -55.0 kcal/mol

NCC(Cl)NC(=O)c1ccccc1 + CCl → C + NCC(Cl)NC(=O)c1ccccc1Cl; broken H-C in NCC(Cl)NC(=O)c1ccccc1 111.0, C-Cl in CCl 83.6; formed H-C in C 104.7, C-Cl in NCC(Cl)NC(=O)c1ccccc1Cl 90.4; ΔH 194.6 - 195.1 = -0.5 kcal/mol

NCC(NC(=O)c1ccccc1)C(F)(F)F + OO → NO + O=C(NC(CO)C(F)(F)F)c1ccccc1; broken N-C in NCC(NC(=O)c1ccccc1)C(F)(F)F 88.8, O-O in OO 50.1; formed N-O in NO 63.6, C-O in O=C(NC(CO)C(F)(F)F)c1ccccc1 95.9; ΔH 138.9 - 159.5 = -20.6 kcal/mol